# Geometry (computed, gas phase, Å, at the energy minimum)

53
C17H30N6
C -0.1038 -0.6260 -3.5404
H -1.1686 2.4806 3.3379
H 1.2140 4.1424 2.4942
H 2.2223 -5.9355 -1.6334
C -0.4791 1.0400 1.1064
C 1.9162 0.1813 -2.5738
H -0.2176 4.3911 0.2431
N 1.5478 -5.2309 -1.4001
C -0.2234 -3.2666 0.9298
H 1.4071 1.3959 2.1339
H -2.2155 0.5650 2.2933
C -0.9971 2.3994 0.5679
C -0.0978 2.5459 3.1302
H 2.4887 0.3027 -1.6561
H -1.1499 -0.1704 -1.3043
N -0.5093 -1.8657 0.6645
C 0.2020 3.7909 2.2874
H -0.5616 -3.0588 -2.0983
N 0.8641 -4.5872 -2.3317
H 0.3978 2.6154 4.0988
N 1.3087 -4.8854 -0.1442
H -0.4747 4.5990 2.5694
H -1.6843 3.3242 -1.2504
H -1.0761 -1.0677 -3.3224
H 0.3762 2.2570 -1.7698
H 1.3436 -1.5873 -0.2342
C -0.1873 0.3451 -1.3440
C -1.6834 0.1431 1.4359
H 0.4531 -3.3990 1.7884
H 1.3679 0.8708 0.0249
C -1.4500 2.3205 -0.8908
H -1.8801 2.6748 1.1580
H -2.2178 -1.8968 1.8455
H 2.4693 -0.4979 -3.2213
C 0.3772 -3.9385 -0.2596
H 0.2868 0.4255 3.0554
C 0.0536 3.4860 0.7900
H -2.3838 0.1435 0.5987
H 1.2869 -1.0896 1.4662
N -0.4792 1.7108 -1.7886
H -0.2707 0.2960 -4.1093
C -1.3103 -1.3002 1.7403
C 0.7247 -1.1002 0.5167
H -2.3695 1.7355 -0.9689
C 0.3492 1.2896 2.3945
H 0.4619 -1.3259 -4.1551
H -1.1665 -3.7545 1.1847
C 0.4200 0.3236 0.0655
H 1.8571 1.1531 -3.0857
N 0.6144 -0.3985 -2.2975
C 0.1047 -3.7534 -1.6233
H 1.0121 3.1539 0.3815
H -0.7700 -1.3665 2.7000
SMILES: CN(C)[C@@H]1NC[C@@H]2CCCC[C@@]23CCN(Cc2cn[nH]n2)C[C@@H]13

53
C17H30N6
C -0.7719 -0.4365 -1.9626
C 1.4987 -0.4848 0.3113
H -3.4183 1.6847 1.7074
C -1.0214 -2.5858 -0.7745
C 1.7422 1.1373 -1.6396
H -3.1669 -2.2065 4.1870
C 3.0059 -0.4100 0.5469
N 0.5206 -0.8714 -2.4901
C -2.2259 -2.1724 -2.7768
C 0.9254 0.7676 -0.3798
H 1.3095 -1.3464 -0.3236
C -0.5406 0.6133 -0.8382
C 3.7340 -0.1601 -0.7674
N -2.7758 -1.2929 4.0476
H -0.9797 1.1067 4.8497
C -2.4025 0.5741 3.1890
H 0.7080 2.8717 0.0304
H -2.5365 0.4305 -0.0593
H 0.9836 -0.6569 1.2589
H -1.5035 -2.7283 -3.3954
H -0.7751 1.5815 -1.2962
H 0.3632 -1.4410 -3.3123
N -3.1109 -0.5454 3.0094
C 1.3707 0.2565 -2.8562
H -0.2117 -3.1227 -1.2845
H 3.7709 1.3498 -2.3229
N -1.9128 -0.7713 4.9021
H -2.6979 -1.4113 -3.3958
H 1.9332 2.0949 1.0249
H 3.2551 0.3856 1.2547
H -0.0609 2.7346 2.3271
H 3.3430 -1.3443 0.9990
C -2.4468 1.7033 2.2006
H -1.7944 -3.3039 -0.5018
H 1.4490 2.1602 -1.8931
N -1.6295 -1.5570 -1.6038
H 0.1954 0.9905 2.3732
H 2.2764 -0.1473 -3.3114
C -1.6587 0.4240 4.3710
H -2.9922 -2.8792 -2.4607
C -0.0759 1.8301 1.7142
N -1.4166 1.6795 1.1686
H 3.5003 1.9678 -0.7069
C -1.5179 0.4942 0.3231
H -2.3590 2.6497 2.7360
H -1.3414 0.0893 -2.7434
H -0.6205 -2.1587 0.1385
C 3.2510 1.1457 -1.3837
H 4.8136 -0.1276 -0.6132
H -1.3445 -0.4241 0.8974
H 0.8873 0.8903 -3.6150
C 0.9409 1.9628 0.5915
H 3.5316 -0.9904 -1.4511
SMILES: CN(C)[C@@H]1NC[C@@H]2CCCC[C@@]23CCN(Cc2cn[nH]n2)C[C@H]13

53
C17H30N6
H -3.2760 1.7791 -1.7058
H -1.2662 1.3880 2.4087
C -2.2723 0.6821 -3.2208
H 0.1849 2.4563 -0.1322
C 0.2977 0.6646 1.0719
H 1.7099 3.1520 3.8389
C -1.1161 1.2066 -3.8190
N -1.6599 0.8051 -0.8741
C -2.7614 0.8219 -1.8181
N 0.4600 -2.1492 1.4863
H 2.7627 2.4189 2.6416
H 2.0867 -1.5145 0.4004
H 2.4623 -3.8767 -0.2219
H 1.2203 -4.6579 -1.2223
H -3.5019 0.0324 -1.6188
H -1.4814 -0.2519 1.8687
H 0.8938 -4.3019 0.4847
H 1.8140 1.9415 0.2654
H 1.0341 -1.3310 -2.4463
H 1.0147 0.1820 -0.9037
H 2.5548 -2.0562 -1.8914
H -0.3346 1.8066 -3.3902
N -2.1885 0.1178 -5.2250
C 0.8649 3.0317 1.8495
H 1.2654 3.9890 1.5116
H -0.8953 -0.8917 -1.8020
H 0.0204 -1.2692 3.3255
H -2.4400 -0.3137 -6.0951
H 1.9471 0.6676 4.1442
H -0.1433 3.2351 2.2200
C 1.0048 -1.6582 0.2304
N -2.9378 -0.0158 -4.1411
H -3.1195 0.8476 0.6600
N -1.0838 0.8315 -5.0974
C 1.7245 2.4766 2.9821
H 1.6990 -1.7295 3.1279
C 0.8043 2.0601 0.6736
N 0.8212 -2.6583 -0.8151
C 1.4785 -2.2379 -2.0440
H -0.5476 -2.1875 1.4003
H 1.3709 -3.0231 -2.7896
H 0.2833 1.1379 3.8740
C 1.2655 1.0817 3.3968
H 2.2220 0.1202 1.7779
C 0.3786 -0.3035 -0.1584
C -2.1099 1.2324 0.4482
C 1.2086 0.1423 2.1962
C 1.3795 -3.9446 -0.4155
H -1.6069 -1.2222 -0.2426
C 0.8441 -1.2864 2.6093
C -1.1628 0.7384 1.5410
C -0.9981 -0.4897 -0.7972
H -2.1750 2.3235 0.4528
SMILES: CN(C)[C@@H]1NC[C@@H]2CCCC[C@]23CCN(Cc2cn[nH]n2)C[C@H]13